# Calculated vibrations (gas phase, harmonic)

## C=C[C@H](C[C@@H](C=C)c1ccco1)OC(F)(F)F, C12H13F3O2

Harmonic vibrations (cm^-1): 17, 27, 40, 53, 64, 72, 84, 102, 142, 188, 219, 249, 295, 304, 330, 340, 415, 445, 460, 486, 512, 609, 617, 623, 630, 671, 696, 723, 747, 807, 823, 858, 878, 891, 898, 908, 948, 957, 961, 980, 1016, 1025, 1029, 1054, 1068, 1092, 1113, 1139, 1169, 1182, 1199, 1233, 1247, 1257, 1271, 1292, 1316, 1318, 1323, 1333, 1360, 1364, 1408, 1419, 1465, 1469, 1498, 1550, 1635, 1696, 1698, 3032, 3052, 3086, 3110, 3138, 3145, 3147, 3162, 3237, 3241, 3259, 3271, 3292
Zero-point energy: 145.1 kcal/mol
Entropy at 298.15 K (vibrations below 60 cm^-1 counted as 60): 555.0 J/(mol K)
Rotational constants (GHz): 0.837, 0.226, 0.211

## CC(=O)Nc1ccc(-c2ccc(F)cc2)[nH]1, C12H11FN2O

Harmonic vibrations (cm^-1): 31, 50, 56, 66, 85, 105, 169, 208, 272, 311, 346, 378, 384, 407, 419, 479, 490, 522, 574, 601, 617, 624, 645, 655, 698, 727, 764, 788, 824, 831, 833, 851, 945, 953, 971, 972, 1013, 1032, 1045, 1059, 1059, 1077, 1116, 1179, 1251, 1257, 1266, 1274, 1310, 1326, 1340, 1402, 1411, 1457, 1473, 1479, 1503, 1530, 1545, 1583, 1638, 1653, 1669, 1728, 3059, 3142, 3152, 3184, 3194, 3216, 3216, 3247, 3261, 3600, 3663
Zero-point energy: 131.9 kcal/mol
Entropy at 298.15 K (vibrations below 60 cm^-1 counted as 60): 501.7 J/(mol K)
Rotational constants (GHz): 1.352, 0.231, 0.199

## C[S@](=O)COCc1ccc(N)cc1, C9H13NO2S

Harmonic vibrations (cm^-1): 34, 43, 49, 92, 134, 184, 194, 217, 284, 296, 315, 316, 366, 400, 412, 418, 444, 504, 576, 633, 651, 674, 699, 730, 796, 833, 842, 864, 912, 931, 950, 963, 980, 985, 1016, 1035, 1092, 1100, 1142, 1144, 1200, 1247, 1270, 1306, 1309, 1316, 1338, 1351, 1361, 1405, 1452, 1459, 1475, 1476, 1509, 1561, 1634, 1656, 1674, 3009, 3042, 3070, 3103, 3126, 3147, 3160, 3167, 3171, 3183, 3188, 3569, 3671
Zero-point energy: 132.7 kcal/mol
Entropy at 298.15 K (vibrations below 60 cm^-1 counted as 60): 482.7 J/(mol K)
Rotational constants (GHz): 1.394, 0.363, 0.329

## N#CNC(=S)NC1CC1, C5H7N3S

Harmonic vibrations (cm^-1): 53, 73, 106, 125, 175, 304, 364, 395, 416, 463, 507, 524, 627, 633, 758, 802, 850, 892, 972, 1039, 1062, 1082, 1088, 1125, 1198, 1202, 1225, 1260, 1366, 1412, 1469, 1508, 1518, 1565, 2287, 3151, 3162, 3173, 3243, 3259, 3571, 3632
Zero-point energy: 76.7 kcal/mol
Entropy at 298.15 K (vibrations below 60 cm^-1 counted as 60): 403.9 J/(mol K)
Rotational constants (GHz): 1.790, 1.074, 0.700

## C=C[C@H]1[C@H](/C=N/O)[C@H]1S(=O)(=O)N(C=C)c1cc(CCO)[nH]n1, C13H18N4O4S

Harmonic vibrations (cm^-1): 19, 22, 30, 40, 47, 52, 76, 88, 106, 112, 140, 152, 159, 172, 188, 201, 228, 257, 269, 270, 304, 306, 327, 358, 387, 392, 404, 427, 432, 466, 484, 513, 543, 583, 601, 627, 679, 692, 697, 715, 719, 740, 769, 814, 862, 865, 876, 889, 912, 930, 952, 954, 959, 989, 994, 1017, 1029, 1036, 1045, 1068, 1069, 1089, 1098, 1102, 1112, 1139, 1187, 1189, 1193, 1203, 1232, 1255, 1259, 1284, 1294, 1299, 1324, 1326, 1341, 1342, 1371, 1408, 1427, 1439, 1442, 1456, 1459, 1472, 1490, 1494, 1518, 1529, 1616, 1684, 1687, 1694, 3026, 3047, 3076, 3110, 3130, 3146, 3158, 3171, 3177, 3195, 3199, 3229, 3241, 3269, 3276, 3650, 3844, 3857
Zero-point energy: 197.7 kcal/mol
Entropy at 298.15 K (vibrations below 60 cm^-1 counted as 60): 668.2 J/(mol K)
Rotational constants (GHz): 0.347, 0.165, 0.133

## C=C[C@H]1[C@H](/C=N/O)[C@@H]1S(=O)(=O)N(C=C)c1cc(CCO)[nH]n1, C13H18N4O4S

Harmonic vibrations (cm^-1): 15, 17, 29, 55, 60, 69, 82, 93, 96, 132, 138, 154, 163, 168, 186, 216, 236, 247, 272, 290, 296, 307, 338, 373, 382, 398, 406, 413, 435, 490, 510, 520, 532, 552, 597, 598, 655, 660, 688, 702, 716, 726, 790, 816, 876, 883, 889, 909, 916, 951, 953, 958, 971, 982, 991, 997, 1008, 1042, 1047, 1050, 1070, 1074, 1102, 1108, 1122, 1170, 1179, 1186, 1199, 1208, 1221, 1228, 1256, 1266, 1296, 1299, 1325, 1327, 1333, 1369, 1372, 1405, 1427, 1441, 1453, 1458, 1459, 1474, 1488, 1500, 1508, 1528, 1616, 1682, 1689, 1697, 3023, 3047, 3074, 3111, 3143, 3146, 3155, 3156, 3176, 3181, 3183, 3220, 3242, 3284, 3289, 3658, 3844, 3858
Zero-point energy: 197.8 kcal/mol
Entropy at 298.15 K (vibrations below 60 cm^-1 counted as 60): 663.7 J/(mol K)
Rotational constants (GHz): 0.361, 0.171, 0.150